Electron affinities of radicals (calculated, isolated molecules, 298.15 K, from a machine-learned potential, ±2 kJ/mol)

{"radical": "C[Si](C)(C)CO[CH]C(N)=O", "anion": "C[Si](C)(C)CO[CH-]C(N)=O", "electron_affinity_kj_per_mol": 119.7}
{"radical": "[CH2]C(=O)NCOCSC", "anion": "[CH2-]C(=O)NCOCSC", "electron_affinity_kj_per_mol": 177.2}
{"radical": "CSCOC[S]", "anion": "CSCOC[S-]", "electron_affinity_kj_per_mol": 229.3}
{"radical": "CSCOC[N]C(C)=O", "anion": "CSCOC[N-]C(C)=O", "electron_affinity_kj_per_mol": 295.4}
{"radical": "C[Si](C)(C)COCC([NH])=O", "anion": "C[Si](C)(C)COCC([NH-])=O", "electron_affinity_kj_per_mol": 296.1}